## Bird cut from germanium, Ge31H38, heated, 1.5 ps at each temperature, computed

| temperature (K) | bonds left from before heating | pieces | outcome |
| --- | --- | --- | --- |
| 300 | 100% | 1 | holds its shape |
| 700 | 100% | 1 | holds its shape |
| 1100 | 100% | 1 | holds its shape |
| 1600 | 100% | 1 | holds its shape |
| 2200 | 94% | 2 | loses a piece |

Pieces at the end of 2200 K: Ge31H36 and H2 (hydrogen)

* * *

## Fish cut from germanium, Ge39H52, heated, 1.5 ps at each temperature

| temperature (K) | bonds left from before heating | pieces | outcome |
| --- | --- | --- | --- |
| 300 | 100% | 1 | holds its shape |
| 700 | 100% | 1 | holds its shape |
| 1100 | 100% | 1 | holds its shape |
| 1600 | 100% | 1 | holds its shape |
| 2200 | 95% | 2 | loses a piece |

Pieces at the end of 2200 K: Ge39H51 and H

* * *

## Heart cut from table salt, Na17Cl17

Root-mean-square spreads of the atoms along three axes (Å): as cut 3.5 × 3.1 × 1.4, relaxed 3.2 × 2.7 × 1.8

Energy released: 7.8 eV, ±2%

As cut (Å):
Cl -5.52 -2.75 5.49
Na -5.51 -2.72 8.24
Na -5.47 0.02 5.50
Cl -5.49 -0.02 8.26
Na -5.52 0.01 11.02
Cl -2.75 -2.77 2.76
Na -2.76 -2.76 5.52
Cl -2.73 -2.74 8.27
Na -2.74 -2.74 11.01
Na -2.72 -0.03 2.74
Cl -2.73 0.01 5.49
Na -2.78 -0.01 8.29
Cl -2.74 -0.02 11.03
Cl -0.01 -2.76 -0.02
Na 0.01 -2.76 2.73
Cl -0.02 -2.75 5.53
Na -0.03 -2.73 8.23
Na -0.01 0.00 -0.00
Cl 0.02 0.01 2.76
Na 0.01 0.03 5.48
Cl -0.01 0.00 8.26
Cl 2.72 -2.73 2.76
Na 2.74 -2.76 5.50
Cl 2.72 -2.75 8.24
Na 2.80 -2.75 10.99
Cl 2.76 -0.01 -0.01
Na 2.75 0.00 2.75
Cl 2.76 -0.00 5.48
Na 2.74 -0.02 8.26
Cl 2.78 0.01 11.02
Cl 5.48 -2.78 5.50
Na 5.48 -2.73 8.26
Na 5.50 -0.05 5.52
Cl 5.50 -0.01 8.24

Relaxed (Å):
Cl -4.17 -4.07 6.33
Na -3.81 -3.05 8.68
Na -5.32 -1.80 5.82
Cl -5.22 -0.81 8.22
Na -4.20 0.10 10.43
Cl -0.79 -2.82 2.73
Na -2.09 -3.14 5.01
Cl -2.25 -1.72 10.31
Na -0.66 0.63 10.24
Na -1.90 -0.35 2.62
Cl -3.18 -0.58 4.96
Na -2.73 0.67 7.33
Cl -2.78 2.05 9.65
Cl -1.23 0.09 0.15
Na 0.99 -1.11 1.16
Cl 0.23 -3.18 6.34
Na 0.06 -2.34 8.98
Na 0.28 2.03 0.89
Cl 0.16 1.21 3.46
Na 0.86 -0.65 5.24
Cl -0.09 0.15 7.66
Cl 2.64 -1.78 3.22
Na 1.36 -3.98 3.92
Cl 1.21 -4.55 9.91
Na 2.96 -2.82 10.66
Cl 2.63 1.05 0.64
Na 2.92 0.91 3.22
Cl 3.39 0.43 5.82
Na 2.63 0.03 8.29
Cl 1.65 -0.55 10.74
Cl 3.46 -4.86 5.22
Na 2.32 -4.59 7.53
Na 4.07 -2.26 5.50
Cl 3.82 -2.39 8.22

* * *

## House cut from germanium, Ge42H36, heated, 1.5 ps at each temperature

| temperature (K) | bonds left from before heating | pieces | outcome |
| --- | --- | --- | --- |
| 300 | 100% | 1 | holds its shape |
| 700 | 98% | 1 | holds its shape |
| 1100 | 98% | 1 | holds its shape |
| 1600 | 98% | 1 | holds its shape |
| 2200 | 98% | 1 | holds its shape |

* * *

## Stool cut from silicon carbide, C6H18Si6, heated, 1.5 ps at each temperature

| temperature (K) | bonds left from before heating | pieces | outcome |
| --- | --- | --- | --- |
| 300 | 100% | 1 | bends but holds |
| 700 | 100% | 1 | bends but holds |
| 1100 | 100% | 1 | bends but holds |
| 1600 | 100% | 1 | bends but holds |
| 2200 | 100% | 1 | bends but holds |

* * *

## Wagon cut from zinc sulfide, Zn19S19, heated, 1.5 ps at each temperature

| temperature (K) | bonds left from before heating | pieces | outcome |
| --- | --- | --- | --- |
| 300 | 93% | 1 | bends but holds |
| 700 | 93% | 1 | bends but holds |
| 1100 | 89% | 1 | bends but holds |
| 1600 | 86% | 1 | bends but holds |
| 2200 | 71% | 1 | rearranges |